Isomers (computed, gas phase, 298.15 K, machine-learned potential, ±0.2 kcal/mol):

C6H10ClNO2

{"isomer": "NCC(=O)/C=C/[C@@H](O)CCl", "delta_h_relative_to_the_lowest_isomer_listed_kcal_per_mol": 0.0}
{"isomer": "NCC(=O)/C=C\\[C@@H](O)CCl", "delta_h_relative_to_the_lowest_isomer_listed_kcal_per_mol": 0.8}

C14H18O2S

{"isomer": "C=C[C@@H](OC/C=C\\c1ccc(OC)cc1)SC", "delta_h_relative_to_the_lowest_isomer_listed_kcal_per_mol": 1.9}
{"isomer": "C=C[C@@H](OC/C=C/c1ccc(OC)cc1)SC", "delta_h_relative_to_the_lowest_isomer_listed_kcal_per_mol": 0.0}

C17H20N2O2S

{"isomer": "N#C[C@@H]1CC[C@@]2(/C=N\\O)[C@@H](COc3ccccc3)CCS[C@H]12", "delta_h_relative_to_the_lowest_isomer_listed_kcal_per_mol": 4.5}
{"isomer": "N#C[C@@H]1CC[C@@]2(/C=N\\O)[C@H](COc3ccccc3)CCS[C@H]12", "delta_h_relative_to_the_lowest_isomer_listed_kcal_per_mol": 3.2}
{"isomer": "N#C[C@@H]1CC[C@]2(/C=N/O)[C@H](COc3ccccc3)CCS[C@@H]12", "delta_h_relative_to_the_lowest_isomer_listed_kcal_per_mol": 3.2}
{"isomer": "N#C[C@@H]1CC[C@@]2(/C=N/O)[C@H](COc3ccccc3)CCS[C@@H]12", "delta_h_relative_to_the_lowest_isomer_listed_kcal_per_mol": 0.0}

C10H13NO2

{"isomer": "C=C[C@@H](CC#N)OC/C=C/C(C)=O", "delta_h_relative_to_the_lowest_isomer_listed_kcal_per_mol": 0.0}
{"isomer": "C=C[C@@H](CC#N)OC/C=C\\C(C)=O", "delta_h_relative_to_the_lowest_isomer_listed_kcal_per_mol": 1.7}